**Reaction thermochemistry, computed (isolated molecules, 298.15 K, ±0.02 to 0.05 eV)**

| reaction | type | ΔH (eV) |
| --- | --- | --- |
| NCC(CC(N)=O)C(=O)O + NCC(N)=O ⇌ NCC(CC(N)=O)C(=O)NCC(N)=O + O (water) | reverse of the hydrolysis of the C(=O)-N bond | -0.270 |
| COc1c(N(C)C)coc1[N+](=O)[O-] + O (water) ⇌ COc1cocc1N(C)C + O[N+](=O)[O-] (nitric acid) | reverse of the nitration of the aromatic ring with nitric acid | 1.052 |
| CC(=O)c1nccc(C(N)Cl)n1 + Cl (hydrogen chloride) ⇌ CC(=O)c1nccc(CN)n1 + ClCl (chlorine) | reverse of the chlorination of a saturated carbon | 1.469 |
| C#C (acetylene) + CCNC(=O)OCC1CC1 ⇌ C#CCNC(=O)OCC1CC1 + C (methane) | reverse of the exchange of groups with methane | -0.159 |
| N#CCC(O)CCCN ⇌ N#CCC=CCCN + O (water) | reverse of the addition of water to the C=C bond | 0.441 |
| CC(N=O)c1occc1[N+](=O)[O-] + O (water) ⇌ CC(N=O)c1ccco1 + O[N+](=O)[O-] (nitric acid) | reverse of the nitration of the aromatic ring with nitric acid | 1.166 |
| CC(C)=C=O + CN (methylamine) ⇌ CC(=C=O)CN + C (methane) | reverse of the exchange of groups with methane | -0.218 |
| OC(O)c1ccc(-c2ccc(F)cc2)o1 ⇌ O=Cc1ccc(-c2ccc(F)cc2)o1 + O (water) | reverse of the hydration of the carbonyl group | 0.133 |
| CC=CCl + CCc1ccccc1 (ethylbenzene) ⇌ ClC=CCCc1ccccc1 + C (methane) | reverse of the exchange of groups with methane | -0.117 |
| ClCCC1CCCC(C2CC2)N1 ⇌ C=CC1CCCC(C2CC2)N1 + Cl (hydrogen chloride) | reverse of the addition of hydrogen chloride to the C=C bond | 0.616 |
| O=[N+]([O-])c1ccc(Cl)c(Cl)c1COC1CSC2CCC2C1 + O (water) ⇌ Clc1cccc(COC2CSC3CCC3C2)c1Cl + O[N+](=O)[O-] (nitric acid) | reverse of the nitration of the aromatic ring with nitric acid | 1.052 |
| Cc1ncccn1 + FCF ⇌ FC(F)c1ncccn1 + C (methane) | reverse of the exchange of groups with methane | -0.060 |